Reaction enthalpies from bond strengths (calculated, isolated molecules, 298.15 K, bond dissociation enthalpies in kcal/mol, ±0.6 kcal/mol)

O=CCCc1cccc(Cl)c1 + chlorine, ClCl -> ClCCc1cccc(Cl)c1 + O=CCl: ΔH -26.2 kcal/mol
  broken: C-C in O=CCCc1cccc(Cl)c1 84.1, Cl-Cl in chlorine, ClCl 57.8
  formed: C-Cl in ClCCc1cccc(Cl)c1 85.2, C-Cl in O=CCl 82.9

O=CCCc1cccc(F)c1 + hydrogen peroxide, OO -> O=CCC(O)c1cccc(F)c1 + water, O: ΔH -65.4 kcal/mol
  broken: C-H in O=CCCc1cccc(F)c1 88.0, O-O in hydrogen peroxide, OO 50.1
  formed: C-O in O=CCC(O)c1cccc(F)c1 84.9, H-O in water, O 118.6

O=CCCc1cccc(O)c1 + hydrogen peroxide, OO -> O=CCCO + Oc1cccc(O)c1: ΔH -54.2 kcal/mol
  broken: C-C in O=CCCc1cccc(O)c1 103.0, O-O in hydrogen peroxide, OO 50.1
  formed: C-O in O=CCCO 95.7, C-O in Oc1cccc(O)c1 111.6

O=CCCc1cccc(S)c1 + hydrogen fluoride, F -> FCCc1cccc(S)c1 + formaldehyde, C=O: ΔH 19.2 kcal/mol
  broken: C-C in O=CCCc1cccc(S)c1 84.3, F-H in hydrogen fluoride, F 136.3
  formed: C-F in FCCc1cccc(S)c1 113.3, C-H in formaldehyde, C=O 88.1